## Proton affinities of CN=C(CN)CC(C)=O, calculated (gas phase, 298.15 K, ±2 kJ/mol)

ion formed	atom	proton affinity (kJ/mol)
C[NH+]=C(CN)CC(C)=O	N	999
CN=C(C[NH3+])CC(C)=O	N	967